Computed positions (Å), a relaxed molecule. Atoms in the order of the SMILES, hydrogens last

24
C11H10BrFO
C -1.33 -0.24 2.27
C -0.87 0.30 1.13
C -1.81 1.09 0.27
O -1.75 0.75 -1.11
C -2.09 -0.53 -1.39
C -1.98 -1.05 -2.60
Br -1.32 -0.07 -4.06
C 0.54 0.19 0.70
C 1.09 1.12 -0.18
C 2.43 1.04 -0.57
C 3.20 0.00 -0.08
F 4.48 -0.09 -0.46
C 2.68 -0.95 0.78
C 1.35 -0.86 1.16
H -2.38 -0.16 2.53
H -0.69 -0.75 2.97
H -2.84 0.97 0.64
H -1.57 2.15 0.30
H -2.46 -1.13 -0.57
H -2.27 -2.07 -2.81
H 0.49 1.92 -0.58
H 2.86 1.76 -1.25
H 3.31 -1.76 1.12
H 0.93 -1.62 1.80

Bonds of each atom but hydrogen, with their lengths:
C1: C2 1.34, H15 1.08, H16 1.08
C2: C1 1.34, C3 1.50, C8 1.48
C3: C2 1.50, O4 1.42, H17 1.10, H18 1.09
O4: C3 1.42, C5 1.35
C5: O4 1.35, C6 1.32, H19 1.08
C6: C5 1.32, Br7 1.88, H20 1.08
Br7: C6 1.88
C8: C2 1.48, C9 1.39, C14 1.40
C9: C8 1.39, C10 1.40, H21 1.08
C10: C9 1.40, C11 1.38, H22 1.08
C11: C10 1.38, F12 1.34, C13 1.38
F12: C11 1.34
C13: C11 1.38, C14 1.39, H23 1.08
C14: C8 1.40, C13 1.39, H24 1.08

Double bonds: C1=C2, C5=C6
Aromatic bonds: C8:C9, C8:C14, C9:C10, C10:C11, C11:C13, C13:C14

SMILES: C=C(CO/C=C\Br)c1ccc(F)cc1